Computed isomers of C5H7ClO3 (isolated molecules, 298.15 K, ±0.4 kcal/mol)

| isomer | relative enthalpy (kcal/mol) |
| --- | --- |
| O=C[C@@H](Cl)CCC(=O)O | 3.1 |
| O=CC[C@@H](Cl)CC(=O)O | 3.0 |
| O=C(O)CC(=O)CCCl | 0.0 |